Computed positions (Å) and forces (eV/Å, ±0.009), a distorted molecule. Atoms in the order of the SMILES, hydrogens last

**C=C(C)CC(CN)(OC)OC**

Energy above the relaxed shape: 2.127 eV

28
positions, forces
C -2.553 1.270 -0.985 -0.006 0.010 0.008
C -1.895 0.297 -0.349 -0.044 0.010 0.011
C -2.381 -0.262 0.956 0.014 0.009 0.002
C -0.669 -0.326 -0.962 0.055 0.386 -0.034
C 0.679 -0.045 -0.289 0.338 -1.450 1.333
C 1.039 1.299 0.187 -1.878 4.170 -9.448
N 0.261 2.130 0.967 -0.074 -0.338 3.096
O 0.666 -0.752 0.934 -0.350 -1.791 0.661
C 1.882 -0.707 1.664 -0.084 -0.162 0.031
O 1.739 -0.483 -1.113 -0.040 0.308 0.040
C 1.697 -1.844 -1.504 -0.054 0.030 0.041
H -2.210 1.653 -1.936 0.008 0.008 -0.007
H -3.455 1.701 -0.570 0.018 -0.012 -0.001
H -2.561 -1.334 0.862 0.000 -0.007 0.001
H -1.630 -0.143 1.735 -0.001 -0.010 0.004
H -3.305 0.220 1.267 -0.005 0.006 0.003
H -0.804 -1.409 -0.972 0.084 0.017 0.058
H -0.571 0.012 -1.994 0.001 0.013 0.030
H 2.049 1.546 0.071 1.661 -0.080 0.839
H 0.767 1.952 -1.040 0.954 -1.564 2.454
H 0.348 1.617 1.835 -0.794 0.736 1.186
H -0.724 2.170 0.751 0.144 -0.291 -0.372
H 2.102 0.296 2.033 0.043 -0.023 0.055
H 1.751 -1.374 2.511 -0.007 -0.009 0.003
H 2.721 -1.046 1.058 0.023 0.017 0.005
H 2.690 -2.087 -1.870 0.004 0.021 0.004
H 0.976 -2.011 -2.305 -0.009 -0.005 -0.010
H 1.454 -2.492 -0.660 -0.001 0.000 0.008